A distorted molecule: calculated positions (Å) and forces (eV/Å, ±0.009); atoms in the order of the SMILES, hydrogens last

OC(O)/C=C\[C@@H]1CO1

Energy above the relaxed shape: 5.820 eV

Positions:
O1 1.754 -0.832 -0.442
C2 1.275 0.208 -1.163
O3 1.326 1.614 -0.813
C4 -0.297 -0.221 -1.430
C5 -1.041 -0.700 -0.659
C6 -0.819 -0.537 1.049
C7 -1.255 0.269 1.955
O8 -0.054 0.586 1.312
H9 2.613 -0.462 -0.327
H10 1.817 0.305 -2.170
H11 0.708 1.448 0.241
H12 -0.690 -0.250 -2.411
H13 -2.072 -1.010 -0.961
H14 -0.387 -1.384 1.387
H15 -1.667 -0.057 2.849
H16 -2.092 1.106 1.464

Forces:
O1 0.540 0.656 1.234
C2 -3.985 1.925 -5.357
O3 -2.242 -2.972 5.739
C4 10.936 5.173 -8.212
C5 -10.678 -4.309 12.721
C6 2.189 -5.305 -10.977
C7 -8.542 8.753 0.089
O8 2.526 0.711 2.436
H9 1.766 -0.646 0.932
H10 -0.796 -0.709 1.052
H11 2.363 1.391 -4.075
H12 0.513 0.369 -1.396
H13 0.948 0.075 0.514
H14 1.501 -2.796 0.988
H15 1.039 -0.077 2.608
H16 1.923 -2.240 1.706